# Bond dissociation enthalpies, computed (isolated molecules, 298.15 K, machine-learned potential, ±0.5 kcal/mol)

## O=Cc1ccc2cc(Cl)oc2c1

| bond | radicals formed | bond dissociation enthalpy (kcal/mol) |
| --- | --- | --- |
| C-H | O=Cc1ccc2[c]c(Cl)oc2c1 + [H] | 121.7 |
| C-H | O=Cc1[c]c2oc(Cl)cc2cc1 + [H] | 116.1 |
| C-H | O=Cc1[c]cc2cc(Cl)oc2c1 + [H] | 114.0 |
| C-H | O=Cc1c[c]c2cc(Cl)oc2c1 + [H] | 113.9 |
| C-Cl | O=Cc1ccc2c[c]oc2c1 + [Cl] | 101.1 |
| C-C | [CH]=O + Clc1cc2cc[c]cc2o1 | 99.9 |
| C-H | O=[C]c1ccc2cc(Cl)oc2c1 + [H] | 91.1 |

## CSc1cc(C2CC2)cc(C(F)(F)F)n1

| bond | radicals formed | bond dissociation enthalpy (kcal/mol) |
| --- | --- | --- |
| C-F | CSc1cc(C2CC2)cc([C](F)F)n1 + [F] | 119.1 |
| C-H | CSc1cc(C2CC2)[c]c(C(F)(F)F)n1 + [H] | 114.4 |
| C-C | CSc1c[c]cc(C(F)(F)F)n1 + [CH]1CC1 | 114.2 |
| C-H | CSc1[c]c(C2CC2)cc(C(F)(F)F)n1 + [H] | 113.6 |
| C-H | CSc1cc(C2[CH]C2)cc(C(F)(F)F)n1 + [H] | 108.6 |
| C-C | CSc1cc(C2CC2)c[c]n1 + F[C](F)F | 105.4 |
| C-H | CSc1cc([C]2CC2)cc(C(F)(F)F)n1 + [H] | 98.9 |
| C-H | [CH2]Sc1cc(C2CC2)cc(C(F)(F)F)n1 + [H] | 94.9 |
| C-S | C[S] + FC(F)(F)c1cc(C2CC2)c[c]n1 | 85.7 |
| C-S | [CH3] + FC(F)(F)c1cc(C2CC2)cc([S])n1 | 75.4 |

## Nc1ccc2ccc(F)cc2n1

| bond | radicals formed | bond dissociation enthalpy (kcal/mol) |
| --- | --- | --- |
| C-F | Nc1ccc2cc[c]cc2n1 + [F] | 126.6 |
| C-H | Nc1ccc2ccc(F)[c]c2n1 + [H] | 117.4 |
| C-H | Nc1ccc2c[c]c(F)cc2n1 + [H] | 115.6 |
| C-H | Nc1ccc2[c]cc(F)cc2n1 + [H] | 113.1 |
| C-H | Nc1[c]cc2ccc(F)cc2n1 + [H] | 113.0 |
| C-H | Nc1c[c]c2ccc(F)cc2n1 + [H] | 112.6 |
| C-N | [NH2] + Fc1ccc2cc[c]nc2c1 | 105.6 |
| N-H | [NH]c1ccc2ccc(F)cc2n1 + [H] | 96.5 |

## CS(=O)(=O)c1ccc2ccc(C#N)cc2n1

| bond | radicals formed | bond dissociation enthalpy (kcal/mol) |
| --- | --- | --- |
| C-C | CS(=O)(=O)c1ccc2cc[c]cc2n1 + [C]#N | 132.2 |
| C-H | CS(=O)(=O)c1ccc2ccc(C#N)[c]c2n1 + [H] | 116.9 |
| C-H | CS(=O)(=O)c1[c]cc2ccc(C#N)cc2n1 + [H] | 116.0 |
| C-H | CS(=O)(=O)c1ccc2c[c]c(C#N)cc2n1 + [H] | 115.1 |
| C-H | CS(=O)(=O)c1ccc2[c]cc(C#N)cc2n1 + [H] | 113.9 |
| C-H | CS(=O)(=O)c1c[c]c2ccc(C#N)cc2n1 + [H] | 113.2 |
| C-H | [CH2]S(=O)(=O)c1ccc2ccc(C#N)cc2n1 + [H] | 104.9 |
| C-S | C[S](=O)=O + N#Cc1ccc2cc[c]nc2c1 | 74.9 |
| C-S | [CH3] + N#Cc1ccc2ccc([S](=O)=O)nc2c1 | 73.3 |

## C=CC=C(C(=O)C#CC)c1ccc([N+](=O)[O-])cc1

| bond | radicals formed | bond dissociation enthalpy (kcal/mol) |
| --- | --- | --- |
| C-C | [C]#CC(=O)C(=CC=C)c1ccc([N+](=O)[O-])cc1 + [CH3] | 126.5 |
| C-C | [CH]=C + [CH]=C(C(=O)C#CC)c1ccc([N+](=O)[O-])cc1 | 118.0 |
| C-C | C=CC=[C]C(=O)C#CC + O=[N+]([O-])c1cc[c]cc1 | 117.6 |
| C-C | C=CC=C([C]=O)c1ccc([N+](=O)[O-])cc1 + [C]#CC | 116.3 |
| C-H | C=CC=C(C(=O)C#CC)c1c[c]c([N+](=O)[O-])cc1 + [H] | 115.5 |
| C-H | C=CC=C(C(=O)C#CC)c1[c]cc([N+](=O)[O-])cc1 + [H] | 113.5 |
| C-H | [CH]=CC=C(C(=O)C#CC)c1ccc([N+](=O)[O-])cc1 + [H] | 112.0 |
| C-H | C=C[C]=C(C(=O)C#CC)c1ccc([N+](=O)[O-])cc1 + [H] | 102.5 |
| C-H | C=[C]C=C(C(=O)C#CC)c1ccc([N+](=O)[O-])cc1 + [H] | 96.0 |
| C-H | [CH2]C#CC(=O)C(=CC=C)c1ccc([N+](=O)[O-])cc1 + [H] | 90.4 |
| C-C | C=CC=[C]c1ccc([N+](=O)[O-])cc1 + CC#C[C]=O | 87.1 |
| C-N | C=CC=C(C(=O)C#CC)c1cc[c]cc1 + O=[N+][O-] | 73.9 |

## C=CCCOP(C)(=O)OC

| bond | radicals formed | bond dissociation enthalpy (kcal/mol) |
| --- | --- | --- |
| C-H | [CH]=CCCOP(C)(=O)OC + [H] | 111.3 |
| O-P | C=CCC[O] + CO[P](C)=O | 110.7 |
| O-P | C=CCCO[P](C)=O + C[O] | 110.3 |
| C-H | C=[C]CCOP(C)(=O)OC + [H] | 107.7 |
| C-H | [CH2]P(=O)(OC)OCCC=C + [H] | 103.5 |
| C-C | [CH]=C + [CH2]COP(C)(=O)OC | 101.6 |
| C-H | [CH2]OP(C)(=O)OCCC=C + [H] | 99.1 |
| C-H | C=CC[CH]OP(C)(=O)OC + [H] | 98.1 |
| C-P | C=CCCO[P](=O)OC + [CH3] | 94.4 |
| C-O | [CH2]CC=C + COP(C)([O])=O | 92.8 |
| C-O | C=CCCOP(C)([O])=O + [CH3] | 90.4 |
| C-H | C=C[CH]COP(C)(=O)OC + [H] | 86.3 |
| C-C | [CH2]C=C + [CH2]OP(C)(=O)OC | 75.1 |

## CN(C)C1CCC([N+](=O)[O-])C1

| bond | radicals formed | bond dissociation enthalpy (kcal/mol) |
| --- | --- | --- |
| C-H | CN(C)C1[CH]CC([N+](=O)[O-])C1 + [H] | 98.7 |
| C-H | CN(C)C1[CH]C([N+](=O)[O-])CC1 + [H] | 98.2 |
| C-H | CN(C)C1C[CH]C([N+](=O)[O-])C1 + [H] | 96.7 |
| C-H | [CH2]N(C)C1CCC([N+](=O)[O-])C1 + [H] | 93.2 |
| C-H | CN(C)C1CC[C]([N+](=O)[O-])C1 + [H] | 91.5 |
| C-H | CN(C)[C]1CCC([N+](=O)[O-])C1 + [H] | 90.4 |
| C-N | [CH3] + C[N]C1CCC([N+](=O)[O-])C1 | 77.9 |
| C-N | C[N]C + O=[N+]([O-])C1C[CH]CC1 | 77.6 |
| C-N | CN(C)C1C[CH]CC1 + O=[N+][O-] | 60.4 |

## CC(N)C(=O)NCC=O

| bond | radicals formed | bond dissociation enthalpy (kcal/mol) |
| --- | --- | --- |
| N-H | CC(N)C(=O)[N]CC=O + [H] | 110.2 |
| C-H | [CH2]C(N)C(=O)NCC=O + [H] | 102.1 |
| N-H | CC([NH])C(=O)NCC=O + [H] | 100.6 |
| C-N | CC(N)[C]=O + [NH]CC=O | 98.4 |
| C-N | CC(N)C([NH])=O + [CH2]C=O | 91.1 |
| C-H | CC(N)C(=O)NC[C]=O + [H] | 90.2 |
| C-C | C[CH]N + O=[C]NCC=O | 83.1 |
| C-H | C[C](N)C(=O)NCC=O + [H] | 81.8 |
| C-N | C[CH]C(=O)NCC=O + [NH2] | 81.6 |
| C-H | CC(N)C(=O)N[CH]C=O + [H] | 79.5 |
| C-C | [CH3] + N[CH]C(=O)NCC=O | 77.5 |
| C-C | [CH2]NC(=O)C(C)N + [CH]=O | 76.7 |